Conformers (computed, gas phase, atoms numbered as in the SMILES, hydrogens last, ±0.4 kJ/mol):

**CC(=O)O[C@H]1CCC[C@H](Cl)N1**

conformer,shape,relative energy (kJ/mol)
1,C1-C2-O4-C5 179°; C2-O4-C5-C6 82°; O4 on C5 equatorial; Cl10 on C9 axial,0.00
2,C1-C2-O4-C5 179°; C2-O4-C5-C6 84°,15.41
3,C1-C2-O4-C5 179°; C2-O4-C5-C6 84°; O4 on C5 axial; Cl10 on C9 equatorial,22.46
4,C1-C2-O4-C5 -5°; C2-O4-C5-C6 150°; O4 on C5 equatorial; Cl10 on C9 axial,27.73
5,C1-C2-O4-C5 177°; C2-O4-C5-C6 78°,30.46

**C#C[C@H]1CCN(C#N)C1**

conformer,shape,relative energy (kJ/mol)
1,differs in other angles,0.00
2,differs in other angles,0.36